**Conformers of O=[N+]([O-])c1ccoc1/N=C\[C@@H]1CCCCc2nncnc21, computed (isolated molecules, atoms numbered as in the SMILES, hydrogens last, from a machine-learned potential, ±0.1 kcal/mol)**

conformer	shape	ΔE (kcal/mol)
1	O1-N2-C4-C5 2°; O7-C8-N9-C10 126°; N9-C10-C11-C12 -108°	0.00
2	O1-N2-C4-C5 -172°; O7-C8-N9-C10 72°; N9-C10-C11-C12 165°	0.93
3	O1-N2-C4-C5 176°; O7-C8-N9-C10 -93°; N9-C10-C11-C12 -86°	2.51